## Conformers (calculated, gas phase, atoms numbered as in the SMILES, hydrogens last, from a machine-learned potential, ±0.1 kcal/mol)

### C=C(CO/C=C/Cl)c1ccc(C)cc1

conformer	shape	relative energy (kcal/mol)
1	C1-C2-C3-O4 -125°; C2-C3-O4-C5 -177°; C3-O4-C5-C6 -1°; C1-C2-C8-C9 -152°	0.00
2	C1-C2-C3-O4 141°; C2-C3-O4-C5 -70°; C3-O4-C5-C6 0°; C1-C2-C8-C9 -34°	0.02
3	C1-C2-C3-O4 102°; C2-C3-O4-C5 179°; C3-O4-C5-C6 0°; C1-C2-C8-C9 25°	0.08
4	C1-C2-C3-O4 101°; C2-C3-O4-C5 179°; C3-O4-C5-C6 -1°; C1-C2-C8-C9 28°	0.10
5	C1-C2-C3-O4 -3°; C2-C3-O4-C5 179°; C3-O4-C5-C6 -1°; C1-C2-C8-C9 -41°	0.16

### C=C(CO/C=C\Cl)c1ccc(C)cc1

conformer	shape	relative energy (kcal/mol)
1	C1-C2-C3-O4 133°; C2-C3-O4-C5 -63°; C3-O4-C5-C6 169°; C1-C2-C8-C9 -26°	0.00
2	C1-C2-C3-O4 133°; C2-C3-O4-C5 -59°; C3-O4-C5-C6 179°; C1-C2-C8-C9 -28°	0.01
3	C1-C2-C3-O4 8°; C2-C3-O4-C5 78°; C3-O4-C5-C6 -165°; C1-C2-C8-C9 -137°	0.34
4	C1-C2-C3-O4 -104°; C2-C3-O4-C5 -176°; C3-O4-C5-C6 165°; C1-C2-C8-C9 149°	0.96
5	C1-C2-C3-O4 -4°; C2-C3-O4-C5 172°; C3-O4-C5-C6 171°; C1-C2-C8-C9 -44°	1.05

### C=C(CO/C=C/F)C(F)(F)F

conformer	shape	relative energy (kcal/mol)
1	C1-C2-C3-O4 0°; C2-C3-O4-C5 179°; C3-O4-C5-C6 0°; C1-C2-C8-F9 121°	0.00
2	C1-C2-C3-O4 -12°; C2-C3-O4-C5 -80°; C3-O4-C5-C6 7°; C1-C2-C8-F9 -5°	0.46
3	C1-C2-C3-O4 -8°; C2-C3-O4-C5 -79°; C3-O4-C5-C6 -174°; C1-C2-C8-F9 -7°	1.36

### C=C(CO/C=C/F)OC(C)=O

conformer	shape	relative energy (kcal/mol)
1	C1-C2-C3-O4 6°; C2-C3-O4-C5 82°; C3-O4-C5-C6 -8°; C1-C2-O8-C9 -107°; C2-O8-C9-C10 180°	0.00
2	C1-C2-C3-O4 -129°; C2-C3-O4-C5 -179°; C3-O4-C5-C6 0°; C1-C2-O8-C9 -125°; C2-O8-C9-C10 -172°	1.04
3	C1-C2-C3-O4 -122°; C2-C3-O4-C5 -89°; C3-O4-C5-C6 146°; C1-C2-O8-C9 -123°; C2-O8-C9-C10 -173°	1.40
4	C1-C2-C3-O4 -28°; C2-C3-O4-C5 -75°; C3-O4-C5-C6 5°; C1-C2-O8-C9 -127°; C2-O8-C9-C10 179°	1.41
5	C1-C2-C3-O4 15°; C2-C3-O4-C5 76°; C3-O4-C5-C6 168°; C1-C2-O8-C9 -106°; C2-O8-C9-C10 -179°	1.56